Conformers of c1cnc(C[C@]23CCCC[C@H]2CCCCN3)cn1, calculated (gas phase, atoms numbered as in the SMILES, hydrogens last, machine-learned potential, ±0.1 kcal/mol)

conformer: shape | ΔE (kcal/mol)
- 1: N3-C4-C5-C6 101°; C4-C5-C6-C7 -49°; C5 on C6 equatorial; N16 on C6 axial; C12 on C11 equatorial | 0.00
- 2: N3-C4-C5-C6 -70°; C4-C5-C6-C7 -52°; C5 on C6 equatorial; N16 on C6 axial; C12 on C11 equatorial | 0.64
- 3: N3-C4-C5-C6 -94°; C4-C5-C6-C7 -67°; C5 on C6 equatorial; N16 on C6 axial; C12 on C11 equatorial | 1.04
- 4: N3-C4-C5-C6 48°; C4-C5-C6-C7 -86°; C5 on C6 equatorial; N16 on C6 axial; C12 on C11 equatorial | 1.07
- 5: N3-C4-C5-C6 -103°; C4-C5-C6-C7 171°; C5 on C6 axial; N16 on C6 equatorial; C12 on C11 axial | 1.28